Isomers (computed, isolated molecules, 298.15 K)

C8H16BNO3 (±0.2 kcal/mol):

isomer: enthalpy above the lowest of these (kcal/mol)
- CC(=O)N[C@@H]1CCC[C@@H](B(O)O)C1: 0.0
- CC(=O)N[C@@H]1CCC[C@H](B(O)O)C1: 5.4

C15H16ClN5O2S (±1 kcal/mol):

- C[C@@H]1CCc2onnc2[C@H]1NC(=O)Nc1ccnc2c1C[C@H](Cl)S2: 0.0
- N#CCc1nc(NC(=O)[C@@H]2CC[C@@H]3C[C@@H](S)[C@H](Cl)C[C@@]32C#N)no1: 6.8
- CSc1cc(CN)nc(/N=N/c2ccc(Cl)c(O)c2)c1NC(C)=O: 8.9
- C[C@@H](Cl)c1c(N(C)c2ccccc2S(C)(=O)=O)ncc2[nH]nnc12: 23.7

C13H23N (±0.2 kcal/mol):

- C1CC[C@@H]2[C@@H](C1)C[C@@H]1CCNCC[C@H]12: 0.0
- C1CC[C@@H]2[C@H](C1)C[C@@H]1CCNCC[C@@H]12: 0.9
- C1CC[C@@H]2[C@@H](C1)C[C@H]1CCNCC[C@@H]12: 1.0
- C1CC[C@@H]2[C@@H](C1)C[C@@H]1CCNCC[C@@H]12: 1.7